## Effects of one substituent, calculated (isolated molecules, 298.15 K, ±2 kJ/mol)

### Bond dissociation enthalpy

{"substituent": "chloromethyl", "molecule": "CC(=O)Cc1cccc(CCl)c1", "product": "CC(=O)Cc1[c]ccc(CCl)c1 + [H]", "bond_dissociation_enthalpy_kj_per_mol": 473}
{"substituent": "methyl", "molecule": "CC(=O)Cc1cccc(C)c1", "product": "CC(=O)Cc1[c]ccc(C)c1 + [H]", "bond_dissociation_enthalpy_kj_per_mol": 473}
{"substituent": "trifluoromethoxy", "molecule": "CC(=O)Cc1cccc(OC(F)(F)F)c1", "product": "CC(=O)Cc1[c]ccc(OC(F)(F)F)c1 + [H]", "bond_dissociation_enthalpy_kj_per_mol": 475}
{"substituent": "H", "molecule": "(2-oxopropyl)benzene, CC(=O)Cc1ccccc1", "product": "CC(=O)Cc1[c]cccc1 + [H]", "bond_dissociation_enthalpy_kj_per_mol": 471}
{"substituent": "mercapto", "molecule": "CC(=O)Cc1cccc(S)c1", "product": "CC(=O)Cc1[c]ccc(S)c1 + [H]", "bond_dissociation_enthalpy_kj_per_mol": 475}

{"substituent": "formyl", "molecule": "CC(C)(C)COC(=O)CC=O", "product": "CC(C)(C)C[O] + O=[C]CC=O", "bond_dissociation_enthalpy_kj_per_mol": 418}
{"substituent": "ethynyl", "molecule": "C#CCC(=O)OCC(C)(C)C", "product": "C#CC[C]=O + CC(C)(C)C[O]", "bond_dissociation_enthalpy_kj_per_mol": 416}
{"substituent": "methyl", "molecule": "CCC(=O)OCC(C)(C)C", "product": "CC[C]=O + CC(C)(C)C[O]", "bond_dissociation_enthalpy_kj_per_mol": 416}
{"substituent": "cyano", "molecule": "CC(C)(C)COC(=O)CC#N", "product": "CC(C)(C)C[O] + N#CC[C]=O", "bond_dissociation_enthalpy_kj_per_mol": 423}
{"substituent": "carbamoyl", "molecule": "CC(C)(C)COC(=O)CC(N)=O", "product": "CC(C)(C)C[O] + NC(=O)C[C]=O", "bond_dissociation_enthalpy_kj_per_mol": 423}

### Proton affinity

{"substituent": "propynyl", "molecule": "CC#CCSSCC(C)C", "product": "CC#CC[SH+]SCC(C)C", "proton_affinity_kj_per_mol": 826}
{"substituent": "methylsulfonyl", "molecule": "CC(C)CSSCS(C)(=O)=O", "product": "CC(C)CS[SH+]CS(C)(=O)=O", "proton_affinity_kj_per_mol": 793}
{"substituent": "carboxy", "molecule": "CC(C)CSSCC(=O)O", "product": "CC(C)CS[SH+]CC(=O)O", "proton_affinity_kj_per_mol": 808}
{"substituent": "4-nitrophenyl", "molecule": "CC(C)CSSCc1ccc([N+](=O)[O-])cc1", "product": "CC(C)CS[SH+]Cc1ccc([N+](=O)[O-])cc1", "proton_affinity_kj_per_mol": 801}
{"substituent": "H", "molecule": "CSSCC(C)C", "product": "C[SH+]SCC(C)C", "proton_affinity_kj_per_mol": 818}